Calculated forces (±0.009 eV/Å), one bond to hydrogen stretched or pressed. Atoms in the order of the SMILES, hydrogens last

molecule	bond	relaxed length (Å)	length (Å)	force on H, away from its neighbour (eV/Å)	energy above the relaxed shape (eV)
C=CCC(=O)/C=C/[C@@H](O)[N+](=O)[O-]	O9–H21	0.966	1.159	-4.997	0.601
C[S@@](=O)C[C@H](F)CCl	C7–H15	1.085	1.303	-4.027	0.537
CP(C)/C=C/C=C/C=C/Cl	C3–H14	1.091	1.200	-2.662	0.163
OB(O)C#CCc1cccs1	O3–H13	0.958	1.149	-5.379	0.638